Conformers, computed (gas phase, atoms numbered as in the SMILES, hydrogens last, machine-learned potential, ±0.1 kcal/mol):

**CC(=O)C/C=C/c1cccc(C(C)(C)C)c1**

| conformer | shape | relative energy (kcal/mol) |
| --- | --- | --- |
| 1 | C1-C2-C4-C5 83°; C2-C4-C5-C6 -113°; C5-C6-C7-C8 2°; C10-C11-C12-C13 -1° | 0.00 |
| 2 | C1-C2-C4-C5 86°; C2-C4-C5-C6 -113°; C5-C6-C7-C8 164°; C10-C11-C12-C13 -1° | 0.02 |
| 3 | C1-C2-C4-C5 83°; C2-C4-C5-C6 -114°; C5-C6-C7-C8 169°; C10-C11-C12-C13 1° | 0.03 |
| 4 | C1-C2-C4-C5 167°; C2-C4-C5-C6 -129°; C5-C6-C7-C8 171°; C10-C11-C12-C13 179° | 0.06 |
| 5 | C1-C2-C4-C5 -171°; C2-C4-C5-C6 129°; C5-C6-C7-C8 17°; C10-C11-C12-C13 -60° | 0.24 |

**CC(=O)C/C=C\c1cccc(C(C)(C)C)c1**

| conformer | shape | relative energy (kcal/mol) |
| --- | --- | --- |
| 1 | C1-C2-C4-C5 70°; C2-C4-C5-C6 102°; C5-C6-C7-C8 145°; C10-C11-C12-C13 0° | 0.00 |
| 2 | C1-C2-C4-C5 59°; C2-C4-C5-C6 100°; C5-C6-C7-C8 146°; C10-C11-C12-C13 -1° | 0.01 |
| 3 | C1-C2-C4-C5 168°; C2-C4-C5-C6 102°; C5-C6-C7-C8 133°; C10-C11-C12-C13 -2° | 0.67 |
| 4 | C1-C2-C4-C5 53°; C2-C4-C5-C6 103°; C5-C6-C7-C8 143°; C10-C11-C12-C13 178° | 0.68 |
| 5 | C1-C2-C4-C5 65°; C2-C4-C5-C6 102°; C5-C6-C7-C8 -36°; C10-C11-C12-C13 61° | 1.28 |

**C/C=C/C=C/C=C/[C@@H]1CO1**

| conformer | shape | relative energy (kcal/mol) |
| --- | --- | --- |
| 1 | C2-C3-C4-C5 -180°; C4-C5-C6-C7 -179°; C6-C7-C8-C9 -150° | 0.00 |
| 2 | C2-C3-C4-C5 -180°; C4-C5-C6-C7 -180°; C6-C7-C8-C9 68° | 0.64 |
| 3 | C2-C3-C4-C5 28°; C4-C5-C6-C7 -180°; C6-C7-C8-C9 -153° | 3.14 |
| 4 | C2-C3-C4-C5 -180°; C4-C5-C6-C7 28°; C6-C7-C8-C9 68° | 3.73 |
| 5 | C2-C3-C4-C5 -27°; C4-C5-C6-C7 -180°; C6-C7-C8-C9 69° | 3.85 |

**C/C=C/C=C/C=C\[C@@H]1CO1**

| conformer | shape | relative energy (kcal/mol) |
| --- | --- | --- |
| 1 | C2-C3-C4-C5 -179°; C4-C5-C6-C7 -179°; C6-C7-C8-C9 -150° | 0.00 |
| 2 | C2-C3-C4-C5 -180°; C4-C5-C6-C7 -179°; C6-C7-C8-C9 65° | 1.18 |
| 3 | C2-C3-C4-C5 -180°; C4-C5-C6-C7 -37°; C6-C7-C8-C9 -180° | 3.12 |
| 4 | C2-C3-C4-C5 178°; C4-C5-C6-C7 -31°; C6-C7-C8-C9 -58° | 4.19 |
| 5 | C2-C3-C4-C5 23°; C4-C5-C6-C7 180°; C6-C7-C8-C9 55° | 4.28 |